**Calculated isomers (isolated molecules, 298.15 K, ±1.1 kJ/mol)**

C5H8F3N:

isomer	ΔH relative to the lowest isomer listed (kJ/mol)
FC(F)(F)[C@@H]1CCCN1	2
FC(F)(F)N1CCCC1	0

C14H22BrN3SSi:

isomer	ΔH relative to the lowest isomer listed (kJ/mol)
C[Si](C)(C)[C@@H]1CS[C@@H](/N=C\c2cn[nH]c2)[C@H]2C[C@H](Br)[C@@H]21	34
C[Si](C)(C)[C@@H]1CS[C@@H](/N=C\c2cn[nH]c2)[C@@H]2C[C@H](Br)[C@H]21	11
C[Si](C)(C)[C@@H]1CS[C@@H](/N=C\c2cn[nH]c2)[C@@H]2C[C@@H](Br)[C@H]21	21
C[Si](C)(C)[C@@H]1CS[C@@H](/N=C/c2cn[nH]c2)[C@@H]2C[C@H](Br)[C@H]21	0

C9H19ClN2OSi:

isomer	ΔH relative to the lowest isomer listed (kJ/mol)
C[Si](C)(C)[C@@H]1CCN[C@H](Cl)[C@@H]1C(N)=O	12
C[Si](C)(C)[C@@H]1CCN[C@H](Cl)[C@H]1C(N)=O	4
C[Si](C)(C)[C@@H]1CCN[C@@H](Cl)[C@@H]1C(N)=O	22
C[Si](C)(C)[C@@H]1CCN[C@@H](Cl)[C@H]1C(N)=O	0

C10H14S:

isomer	ΔH relative to the lowest isomer listed (kJ/mol)
C#CC[C@@H](C=C)S/C=C\CC	0
C#CC[C@@H](C=C)S/C=C/CC	0

C13H20N6O2S:

isomer	ΔH relative to the lowest isomer listed (kJ/mol)
N#CNS(=O)(=O)c1cnn(/C=C(/CNN)C2CCCCC2)c1	4
N#CNS(=O)(=O)c1cnn(/C=C(\CNN)C2CCCCC2)c1	0

C10H14O3:

isomer	ΔH relative to the lowest isomer listed (kJ/mol)
C=C(CO/C=C/C(C)=O)CC(C)=O	0
C=C(CO/C=C\C(C)=O)CC(C)=O	8

C13H13NO:

isomer	ΔH relative to the lowest isomer listed (kJ/mol)
N#Cc1ccc(/C=C/[C@@H](O)C2CC2)cc1	0
N#Cc1ccc(/C=C\[C@@H](O)C2CC2)cc1	6

C11H13ClN2O3:

isomer	ΔH relative to the lowest isomer listed (kJ/mol)
CO/C(Cc1ccc([N+](=O)[O-])cc1)=N/CCCl	0
CO/C(Cc1ccc([N+](=O)[O-])cc1)=N\CCCl	17